Reaction energies, computed (gas phase, 298.15 K, ±0.6 kcal/mol):

{"reaction": "C1COCOC1 + ClCl ⇌ ClC1CCOCO1 + Cl", "reaction_enthalpy_kcal_per_mol": -33.4}
{"reaction": "C1COCOC1 + ClCl ⇌ ClC1COCOC1 + Cl", "reaction_enthalpy_kcal_per_mol": -28.3}
{"reaction": "C#CCN=CCCO + C ⇌ C#CC + CN=CCCO", "reaction_enthalpy_kcal_per_mol": 0.2}
{"reaction": "C#CCN=CCCO + ClCl ⇌ C#CCN=CC(Cl)CO + Cl", "reaction_enthalpy_kcal_per_mol": -28.8}
{"reaction": "C=CC1CCN(CC)C1 + C=CC=C ⇌ CCN1CCC(C2CC=CCC2)C1", "reaction_enthalpy_kcal_per_mol": -39.7}
{"reaction": "C=CC1CCN(CC)C1 + Cl ⇌ CCN1CCC(C(C)Cl)C1", "reaction_enthalpy_kcal_per_mol": -18.2}
{"reaction": "O=[N+]([O-])OCCCl + O ⇌ OCCCl + O[N+](=O)[O-]", "reaction_enthalpy_kcal_per_mol": 3.0}
{"reaction": "O=[N+]([O-])OCCCl + ClCl ⇌ O=[N+]([O-])OC(Cl)CCl + Cl", "reaction_enthalpy_kcal_per_mol": -28.6}